## Interaction energies, computed (gas phase, molecules kept rigid in the shapes that they have in contact, zero with the same shapes far apart, ±0.4 kJ/mol)

### CS[C@@H]1C=C1Br and CC(=O)O, S···H

{"distance_angstrom": 1.90, "energy_kj_per_mol": -18}
{"distance_angstrom": 2.10, "energy_kj_per_mol": -32}
{"distance_angstrom": 2.30, "energy_kj_per_mol": -35}
{"distance_angstrom": 2.50, "energy_kj_per_mol": -33}
{"distance_angstrom": 2.70, "energy_kj_per_mol": -29}
{"distance_angstrom": 3.00, "energy_kj_per_mol": -23}
{"distance_angstrom": 3.30, "energy_kj_per_mol": -18}
{"distance_angstrom": 3.80, "energy_kj_per_mol": -11}
{"distance_angstrom": 4.30, "energy_kj_per_mol": -7}
{"distance_angstrom": 5.30, "energy_kj_per_mol": -3}
{"distance_angstrom": 6.30, "energy_kj_per_mol": -1}
{"distance_angstrom": 8.30, "energy_kj_per_mol": 0}

### Cl/C=C/C1CC1 and C#C, Cl···C

{"distance_angstrom": 3.36, "energy_kj_per_mol": -7}
{"distance_angstrom": 3.56, "energy_kj_per_mol": -11}
{"distance_angstrom": 3.76, "energy_kj_per_mol": -12}
{"distance_angstrom": 3.96, "energy_kj_per_mol": -11}
{"distance_angstrom": 4.16, "energy_kj_per_mol": -10}
{"distance_angstrom": 4.46, "energy_kj_per_mol": -8}
{"distance_angstrom": 4.76, "energy_kj_per_mol": -7}
{"distance_angstrom": 5.26, "energy_kj_per_mol": -4}
{"distance_angstrom": 5.76, "energy_kj_per_mol": -3}
{"distance_angstrom": 6.76, "energy_kj_per_mol": -1}
{"distance_angstrom": 7.76, "energy_kj_per_mol": -1}
{"distance_angstrom": 9.76, "energy_kj_per_mol": 0}

### CS(C)(=O)=O and C1CCCC1, S···C

{"distance_angstrom": 3.72, "energy_kj_per_mol": -5}
{"distance_angstrom": 3.92, "energy_kj_per_mol": -10}
{"distance_angstrom": 4.12, "energy_kj_per_mol": -12}
{"distance_angstrom": 4.32, "energy_kj_per_mol": -11}
{"distance_angstrom": 4.52, "energy_kj_per_mol": -10}
{"distance_angstrom": 4.82, "energy_kj_per_mol": -7}
{"distance_angstrom": 5.12, "energy_kj_per_mol": -6}
{"distance_angstrom": 5.62, "energy_kj_per_mol": -3}
{"distance_angstrom": 6.12, "energy_kj_per_mol": -2}
{"distance_angstrom": 7.12, "energy_kj_per_mol": -1}
{"distance_angstrom": 8.12, "energy_kj_per_mol": 0}
{"distance_angstrom": 10.12, "energy_kj_per_mol": 0}

### CC#CCO[SiH3] and ClC(Cl)Cl, Si···Cl

{"distance_angstrom": 3.84, "energy_kj_per_mol": -16}
{"distance_angstrom": 4.04, "energy_kj_per_mol": -20}
{"distance_angstrom": 4.24, "energy_kj_per_mol": -21}
{"distance_angstrom": 4.44, "energy_kj_per_mol": -20}
{"distance_angstrom": 4.64, "energy_kj_per_mol": -18}
{"distance_angstrom": 4.94, "energy_kj_per_mol": -15}
{"distance_angstrom": 5.24, "energy_kj_per_mol": -12}
{"distance_angstrom": 5.74, "energy_kj_per_mol": -8}
{"distance_angstrom": 6.24, "energy_kj_per_mol": -5}
{"distance_angstrom": 7.24, "energy_kj_per_mol": -2}
{"distance_angstrom": 8.24, "energy_kj_per_mol": 0}
{"distance_angstrom": 10.24, "energy_kj_per_mol": 0}

### CCNC(N)=O and CC(N)=O, O···H

{"distance_angstrom": 1.43, "energy_kj_per_mol": -21}
{"distance_angstrom": 1.63, "energy_kj_per_mol": -59}
{"distance_angstrom": 1.83, "energy_kj_per_mol": -67}
{"distance_angstrom": 2.03, "energy_kj_per_mol": -62}
{"distance_angstrom": 2.23, "energy_kj_per_mol": -54}
{"distance_angstrom": 2.53, "energy_kj_per_mol": -41}
{"distance_angstrom": 2.83, "energy_kj_per_mol": -30}
{"distance_angstrom": 3.33, "energy_kj_per_mol": -19}
{"distance_angstrom": 3.83, "energy_kj_per_mol": -12}
{"distance_angstrom": 4.83, "energy_kj_per_mol": -6}
{"distance_angstrom": 5.83, "energy_kj_per_mol": -3}
{"distance_angstrom": 7.83, "energy_kj_per_mol": -1}

### CC(=N)C#N and CF, N···C

{"distance_angstrom": 3.04, "energy_kj_per_mol": -11}
{"distance_angstrom": 3.24, "energy_kj_per_mol": -18}
{"distance_angstrom": 3.44, "energy_kj_per_mol": -19}
{"distance_angstrom": 3.64, "energy_kj_per_mol": -18}
{"distance_angstrom": 3.84, "energy_kj_per_mol": -16}
{"distance_angstrom": 4.14, "energy_kj_per_mol": -13}
{"distance_angstrom": 4.44, "energy_kj_per_mol": -10}
{"distance_angstrom": 4.94, "energy_kj_per_mol": -6}
{"distance_angstrom": 5.44, "energy_kj_per_mol": -4}
{"distance_angstrom": 6.44, "energy_kj_per_mol": -2}
{"distance_angstrom": 7.44, "energy_kj_per_mol": -1}
{"distance_angstrom": 9.44, "energy_kj_per_mol": 0}